# Reaction enthalpies from bond strengths, calculated (isolated molecules, 298.15 K, bond dissociation enthalpies in kJ/mol, from a machine-learned potential, ±2 kJ/mol)

NC(=O)CC(=O)NC[N+](=O)[O-] + OO -> O=[N+]([O-])CO + NC(=O)CC(=O)NO
Broken: C-N in NC(=O)CC(=O)NC[N+](=O)[O-] 416.8, O-O in OO 209.5
Formed: C-O in O=[N+]([O-])CO 403.9, N-O in NC(=O)CC(=O)NO 301.5
ΔH = 626.3 - 705.4 = -79.1 kJ/mol

NC(=O)CC(=O)NCc1ccccc1 + F -> NC(=O)CF + O=CNCc1ccccc1
Broken: C-C in NC(=O)CC(=O)NCc1ccccc1 362.8, F-H in F 570.3
Formed: C-F in NC(=O)CF 455.2, C-H in O=CNCc1ccccc1 394.5
ΔH = 933.1 - 849.7 = 83.4 kJ/mol

NC(=O)CNC(=O)CF + CCl -> CNCC(N)=O + O=C(Cl)CF
Broken: N-C in NC(=O)CNC(=O)CF 415.5, C-Cl in CCl 349.7
Formed: N-C in CNCC(N)=O 340.4, C-Cl in O=C(Cl)CF 349.8
ΔH = 765.2 - 690.2 = 75.0 kJ/mol

NC(=O)CNC(=O)CO + Cl -> O=C(CO)NCCl + NC=O
Broken: C-C in NC(=O)CNC(=O)CO 344.1, Cl-H in Cl 431.1
Formed: C-Cl in O=C(CO)NCCl 326.4, C-H in NC=O 392.6
ΔH = 775.2 - 719.0 = 56.2 kJ/mol

NC(=O)CNC(=O)COc1ccccc1 + ClCl -> NC(=O)CNC(=O)COc1ccccc1Cl + Cl
Broken: C-H in NC(=O)CNC(=O)COc1ccccc1 472.5, Cl-Cl in ClCl 242.0
Formed: C-Cl in NC(=O)CNC(=O)COc1ccccc1Cl 401.7, H-Cl in Cl 431.1
ΔH = 714.5 - 832.8 = -118.3 kJ/mol

NC(=O)CNC(=O)Cc1ccccc1 + Br -> NC(=O)CBr + NC(=O)Cc1ccccc1
Broken: C-N in NC(=O)CNC(=O)Cc1ccccc1 400.4, Br-H in Br 364.7
Formed: C-Br in NC(=O)CBr 277.2, N-H in NC(=O)Cc1ccccc1 472.3
ΔH = 765.1 - 749.5 = 15.6 kJ/mol

NCC(=O)NCCC(=O)O + OO -> NCC(=O)NO + O=C(O)CCO
Broken: N-C in NCC(=O)NCCC(=O)O 414.6, O-O in OO 209.5
Formed: N-O in NCC(=O)NO 299.5, C-O in O=C(O)CCO 402.7
ΔH = 624.1 - 702.2 = -78.1 kJ/mol